## Geometry and vibrations (calculated, gas phase, Å, at the energy minimum)

### C#Cc1cc([P@@](CCl)[C@H](C)F)nnc1OC(C)=O, C11H11ClFN2O2P

29
C#Cc1cc([P@@](CCl)[C@H](C)F)nnc1OC(C)=O
C -0.444 -0.008 -3.942
C -0.400 -0.276 -2.767
C -0.352 -0.601 -1.381
C -0.911 0.201 -0.405
C -0.812 -0.229 0.923
P -1.563 0.676 2.330
C -0.169 0.542 3.520
Cl 1.398 1.213 2.976
C -1.344 2.427 1.751
C -1.494 3.428 2.869
F -2.353 2.654 0.801
N -0.231 -1.378 1.269
N 0.318 -2.153 0.333
C 0.264 -1.777 -0.923
O 0.801 -2.663 -1.823
C 2.000 -2.288 -2.382
C 2.440 -3.309 -3.379
O 2.564 -1.279 -2.081
H -0.483 0.240 -4.974
H -1.414 1.121 -0.665
H -0.437 1.048 4.444
H -0.013 -0.515 3.715
H -0.393 2.553 1.233
H -0.645 3.359 3.548
H -1.515 4.433 2.450
H -2.416 3.259 3.423
H 1.711 -3.356 -4.186
H 3.413 -3.034 -3.768
H 2.479 -4.289 -2.908

Frequencies (harmonic, cm-1): 20, 32, 51, 58, 76, 82, 86, 98, 113, 122, 142, 167, 194, 224, 239, 252, 286, 319, 329, 378, 401, 408, 419, 470, 482, 494, 565, 605, 617, 642, 646, 655, 672, 701, 710, 756, 778, 806, 823, 899, 912, 940, 946, 1019, 1027, 1070, 1091, 1123, 1136, 1142, 1173, 1215, 1230, 1243, 1275, 1289, 1358, 1360, 1407, 1413, 1429, 1433, 1480, 1486, 1494, 1504, 1551, 1614, 1836, 2174, 3046, 3068, 3079, 3092, 3132, 3135, 3145, 3162, 3186, 3215, 3458
Zero-point energy: 128.5 kcal/mol
Entropy at 298.15 K (vibrations below 60 cm^-1 counted as 60): 605.3 J/(mol K)
Rotational constants (GHz): 0.630, 0.199, 0.174

### C#Cc1cc(S(C)(=O)=O)c(Nc2ccc(C)cc2)s1, C14H13NO2S2

32
C#Cc1cc(S(C)(=O)=O)c(Nc2ccc(C)cc2)s1
C -1.563 5.418 -1.397
C -1.388 4.225 -1.465
C -1.175 2.829 -1.514
C -1.442 1.957 -2.528
C -1.076 0.622 -2.211
S -1.283 -0.697 -3.315
C 0.268 -0.823 -4.149
O -2.273 -0.333 -4.282
O -1.438 -1.904 -2.541
C -0.539 0.479 -0.939
N -0.159 -0.693 -0.362
C 0.309 -0.872 0.951
C -0.121 -1.993 1.661
C 0.348 -2.229 2.944
C 1.242 -1.353 3.561
C 1.711 -1.589 4.969
C 1.670 -0.244 2.836
C 1.224 -0.003 1.541
S -0.477 2.013 -0.140
H -1.726 6.466 -1.348
H -1.896 2.242 -3.464
H 0.450 0.101 -4.691
H 1.046 -1.010 -3.414
H 0.180 -1.661 -4.837
H -0.552 -1.504 -0.826
H -0.827 -2.674 1.203
H 0.005 -3.105 3.478
H 2.698 -1.159 5.130
H 1.029 -1.132 5.687
H 1.762 -2.653 5.192
H 2.381 0.440 3.281
H 1.614 0.839 0.989

Frequencies (harmonic, cm-1): 22, 25, 35, 46, 68, 88, 104, 115, 140, 173, 204, 225, 246, 273, 301, 323, 335, 336, 381, 407, 416, 420, 472, 494, 502, 505, 537, 554, 586, 589, 626, 642, 653, 679, 703, 710, 734, 776, 794, 832, 840, 872, 875, 920, 956, 978, 979, 982, 1010, 1036, 1066, 1123, 1137, 1157, 1186, 1203, 1240, 1249, 1313, 1338, 1346, 1354, 1358, 1367, 1419, 1441, 1457, 1461, 1477, 1497, 1503, 1555, 1561, 1592, 1641, 1666, 2159, 3039, 3056, 3106, 3128, 3162, 3172, 3173, 3177, 3189, 3204, 3236, 3461, 3503
Zero-point energy: 150.1 kcal/mol
Entropy at 298.15 K (vibrations below 60 cm^-1 counted as 60): 589.0 J/(mol K)
Rotational constants (GHz): 0.453, 0.201, 0.147

### C#Cc1cc(S(C)(=O)=O)cc2c1S[C@@H](C#C)CC2, C14H12O2S2

30
C#Cc1cc(S(C)(=O)=O)cc2c1S[C@@H](C#C)CC2
C -2.102 -2.654 2.721
C -1.510 -2.096 1.830
C -0.816 -1.426 0.776
C 0.008 -2.154 -0.077
C 0.671 -1.495 -1.102
S 1.733 -2.402 -2.175
C 3.291 -2.361 -1.340
O 1.288 -3.764 -2.196
O 1.874 -1.657 -3.391
C 0.505 -0.131 -1.294
C -0.319 0.619 -0.458
C -0.976 -0.032 0.597
S -2.061 0.747 1.735
C -1.868 2.506 1.304
C -0.751 3.114 2.021
C 0.184 3.623 2.588
C -1.752 2.694 -0.208
C -0.462 2.094 -0.735
H -2.624 -3.143 3.506
H 0.110 -3.222 0.048
H 3.606 -1.327 -1.230
H 3.985 -2.908 -1.974
H 3.189 -2.849 -0.375
H 1.005 0.348 -2.126
H -2.799 2.948 1.659
H 1.001 4.066 3.102
H -2.617 2.226 -0.680
H -1.777 3.761 -0.429
H 0.382 2.626 -0.287
H -0.397 2.250 -1.811

Frequencies (harmonic, cm-1): 26, 30, 58, 81, 106, 122, 148, 166, 178, 214, 221, 248, 279, 305, 320, 331, 350, 382, 390, 395, 466, 480, 491, 520, 543, 559, 577, 603, 613, 633, 650, 653, 658, 669, 715, 744, 773, 875, 878, 904, 922, 930, 950, 975, 981, 1005, 1074, 1083, 1101, 1144, 1186, 1192, 1211, 1237, 1278, 1297, 1313, 1317, 1351, 1375, 1379, 1386, 1438, 1447, 1460, 1462, 1484, 1489, 1606, 1620, 2165, 2171, 3037, 3051, 3060, 3072, 3091, 3106, 3166, 3176, 3186, 3210, 3460, 3461
Zero-point energy: 139.3 kcal/mol
Entropy at 298.15 K (vibrations below 60 cm^-1 counted as 60): 555.6 J/(mol K)
Rotational constants (GHz): 0.613, 0.221, 0.183

### C#Cc1cc(S(N)(=O)=O)c(Oc2ccccn2)s1, C11H8N2O3S2

26
C#Cc1cc(S(N)(=O)=O)c(Oc2ccccn2)s1
C 0.768 -2.760 -5.074
C 0.701 -2.039 -4.108
C 0.638 -1.208 -2.965
C -0.172 -0.125 -2.751
C 0.057 0.494 -1.493
S -0.888 1.863 -0.939
N -2.224 1.216 -0.258
O -0.151 2.491 0.103
O -1.328 2.567 -2.096
C 1.039 -0.136 -0.777
O 1.623 0.198 0.401
C 0.918 0.106 1.570
C 1.609 0.518 2.710
C 0.954 0.413 3.918
C -0.348 -0.093 3.946
C -0.928 -0.462 2.751
N -0.308 -0.365 1.559
S 1.690 -1.485 -1.620
H 0.823 -3.386 -5.930
H -0.885 0.241 -3.473
H -2.853 0.846 -0.957
H -1.961 0.527 0.440
H 2.612 0.904 2.619
H 1.444 0.722 4.830
H -0.894 -0.192 4.871
H -1.937 -0.854 2.723

Frequencies (harmonic, cm-1): 30, 43, 68, 92, 102, 110, 128, 161, 209, 222, 277, 286, 316, 342, 357, 410, 420, 426, 463, 481, 504, 520, 536, 552, 589, 609, 620, 628, 670, 678, 715, 727, 746, 775, 791, 867, 869, 882, 885, 919, 980, 1010, 1011, 1064, 1122, 1128, 1133, 1163, 1186, 1199, 1232, 1274, 1312, 1338, 1360, 1428, 1466, 1501, 1517, 1577, 1597, 1628, 1653, 2166, 3180, 3202, 3223, 3230, 3233, 3462, 3474, 3610
Zero-point energy: 111.1 kcal/mol
Entropy at 298.15 K (vibrations below 60 cm^-1 counted as 60): 534.7 J/(mol K)
Rotational constants (GHz): 0.579, 0.270, 0.211

### C#Cc1cc(S(N)(=O)=O)nc([C@@](O)(NC)c2csc(N)n2)n1, C11H12N6O3S2

34
C#Cc1cc(S(N)(=O)=O)nc([C@@](O)(NC)c2csc(N)n2)n1
C 4.989 -0.646 2.478
C 3.880 -0.357 2.103
C 2.556 0.006 1.697
C 1.713 0.694 2.572
C 0.460 0.991 2.071
S -0.726 1.909 3.041
N -2.163 1.241 2.679
O -0.729 3.232 2.520
O -0.453 1.632 4.411
N 0.048 0.650 0.857
C 0.928 -0.013 0.107
C 0.493 -0.354 -1.320
O 0.850 0.769 -2.119
N 1.164 -1.549 -1.722
C 1.074 -1.849 -3.146
C -1.006 -0.549 -1.379
C -1.663 -1.699 -1.096
S -3.363 -1.445 -1.252
C -3.049 0.206 -1.688
N -4.063 1.060 -2.048
N -1.792 0.533 -1.714
N 2.165 -0.346 0.466
H 5.968 -0.906 2.797
H 2.012 0.966 3.571
H -2.269 0.319 3.078
H -2.340 1.256 1.681
H 0.055 1.313 -2.204
H 2.127 -1.495 -1.416
H 1.611 -2.775 -3.335
H 0.032 -2.002 -3.421
H 1.484 -1.059 -3.777
H -1.246 -2.652 -0.822
H -4.959 0.893 -1.625
H -3.786 2.027 -2.047

Frequencies (harmonic, cm-1): 10, 29, 35, 43, 76, 99, 102, 113, 141, 144, 164, 183, 221, 233, 251, 272, 273, 281, 290, 297, 315, 341, 352, 367, 382, 426, 445, 454, 487, 496, 513, 526, 573, 582, 591, 615, 642, 659, 668, 671, 678, 693, 709, 718, 741, 776, 815, 825, 847, 872, 905, 908, 924, 1005, 1026, 1049, 1058, 1106, 1118, 1141, 1143, 1162, 1192, 1210, 1215, 1229, 1320, 1330, 1352, 1394, 1412, 1431, 1442, 1465, 1497, 1507, 1536, 1567, 1576, 1589, 1600, 1610, 1651, 2177, 3035, 3104, 3132, 3235, 3270, 3458, 3516, 3543, 3576, 3629, 3691, 3718
Zero-point energy: 152.7 kcal/mol
Entropy at 298.15 K (vibrations below 60 cm^-1 counted as 60): 634.6 J/(mol K)
Rotational constants (GHz): 0.302, 0.204, 0.138

### C#Cc1cc([N+](=O)[O-])c(Cl)[nH]1, C6H3ClN2O2

14
C#Cc1cc([N+](=O)[O-])c(Cl)[nH]1
C 0.198 -2.526 -2.540
C 0.125 -1.694 -1.668
C 0.035 -0.727 -0.640
C 0.299 0.621 -0.647
C 0.034 1.090 0.660
N 0.177 2.449 1.084
O -0.087 2.719 2.249
O 0.559 3.252 0.242
C -0.383 0.024 1.433
Cl -0.847 -0.108 3.052
N -0.378 -1.069 0.633
H 0.266 -3.249 -3.314
H 0.639 1.211 -1.477
H -0.636 -1.993 0.934

Frequencies (harmonic, cm-1): 55, 100, 115, 172, 189, 253, 294, 392, 433, 434, 513, 529, 600, 605, 621, 670, 678, 697, 771, 840, 844, 1008, 1094, 1134, 1232, 1316, 1383, 1441, 1473, 1511, 1580, 1612, 2177, 3291, 3461, 3660
Zero-point energy: 53.1 kcal/mol
Entropy at 298.15 K (vibrations below 60 cm^-1 counted as 60): 410.7 J/(mol K)
Rotational constants (GHz): 1.506, 0.709, 0.482